**Geometry, calculated (isolated molecules, Å, at the energy minimum)**

22
C8H10O3S
C 1.61 -4.44 2.37
S -1.81 3.06 -0.48
H -0.46 0.40 -2.27
H 0.29 -3.36 -0.34
H 0.98 -1.03 1.52
C 0.97 -2.85 0.33
C -0.06 -0.62 -0.28
H 1.87 -5.07 3.19
O -1.75 3.19 0.99
H 0.41 3.89 -0.63
C 0.32 -1.56 0.84
O -0.86 1.30 -2.20
H -0.58 -1.79 1.41
O 0.13 -0.93 -1.46
H -0.40 3.84 -2.23
H -0.83 5.12 -1.05
C 1.33 -3.73 1.44
C -0.66 0.65 0.08
H -0.83 0.93 1.11
H 1.86 -2.61 -0.25
C -1.01 1.51 -0.90
C -0.51 4.09 -1.18
SMILES: C#CCCC(=O)/C=C(\O)[S@](C)=O

19
C6H9ClN2O
N -3.10 0.61 -0.07
C 0.00 -1.40 -0.35
N 1.29 -1.47 0.31
C 2.12 0.94 0.55
C -0.77 -0.16 -0.02
H 2.49 -0.42 -1.07
H 3.00 0.65 1.13
H -3.56 1.68 1.38
H 2.39 1.82 -0.04
H -0.62 0.30 0.95
Cl -0.75 -2.87 -0.91
H 1.33 1.23 1.24
O -2.74 1.25 1.12
C 0.35 -0.13 -1.06
C -2.13 -0.04 -0.57
H 0.15 0.16 -2.08
H 1.22 -1.41 1.32
H -2.37 -0.55 -1.50
C 1.70 -0.19 -0.36
SMILES: C[C@H]1N[C@]2(Cl)[C@H]1[C@H]2/C=N\O

17
C6H8S3
C -1.26 2.23 0.38
H -2.10 2.83 0.02
C -1.40 -2.07 -0.69
C 2.10 0.89 -0.46
H -1.62 1.47 1.06
S 3.13 -0.19 0.37
C 0.61 -0.64 0.48
H 2.49 1.73 -1.00
H -0.54 2.88 0.87
C 0.78 0.55 -0.32
C 1.81 -1.13 0.92
H 1.96 -2.00 1.53
H -1.50 -1.28 -1.43
S -0.93 -1.37 0.91
S -0.52 1.46 -1.08
H -2.36 -2.56 -0.55
H -0.66 -2.80 -1.02
SMILES: CSc1cscc1SC

24
C6H13N3O2
H -0.95 0.35 -0.86
H -0.59 -1.53 -2.39
H 1.88 -0.30 -0.04
C -0.66 0.36 1.27
H -0.71 2.50 0.85
H 0.08 -3.03 -1.72
C -0.28 -0.13 -0.13
H -1.62 -3.17 -0.15
C 0.09 -1.94 -1.63
H -2.40 -1.66 -0.65
C 1.14 0.44 -0.32
O 1.56 3.73 0.81
H 0.13 2.10 2.35
H 1.34 0.78 -1.33
N 1.85 2.70 0.23
H -0.19 -0.29 2.01
O 2.72 2.56 -0.63
H -1.74 0.36 1.45
C -0.07 1.76 1.34
H 1.10 -1.60 -1.84
N 1.17 1.58 0.60
H -1.90 -1.90 1.04
N -0.30 -1.57 -0.28
C -1.63 -2.10 0.00
SMILES: CN(C)[C@H]1CCN([N+](=O)[O-])C1